# Bonds broken and formed (computed, isolated molecules, 298.15 K, bond dissociation enthalpies in kcal/mol, from a machine-learned potential, ±0.5 kcal/mol)

N#CCC=CCC=O + CCl (chloromethane) -> C (methane) + N#CCC=CC(Cl)C=O
Broken: H-C in N#CCC=CCC=O 80.8, C-Cl in CCl (chloromethane) 83.6
Formed: H-C in C (methane) 104.7, C-Cl in N#CCC=CC(Cl)C=O 62.7
ΔH = 164.4 - 167.4 = -3.0 kcal/mol